Heats of reaction, computed (isolated molecules, 298.15 K, machine-learned potential, ±0.03 eV):

| reaction | type | reaction enthalpy (eV) |
| --- | --- | --- |
| CCC(=O)N(C)CC + O ⇌ CCC(=O)O + CCNC | hydrolysis of the C(=O)-N bond | 0.222 |
| CCC(=O)N(C)CC + ClCl ⇌ CCC(=O)N(C)CCCl + Cl | chlorination of a saturated carbon | -1.270 |
| CCC(=O)N(C)CC + C ⇌ CC + CCC(=O)N(C)C | exchange of groups with methane | 0.193 |
| CCC(=O)N(C)CC + ClCl ⇌ CCN(C)C(=O)CCCl + Cl | chlorination of a saturated carbon | -1.248 |
| CCPCc1cccs1 + O[N+](=O)[O-] ⇌ CCPCc1sccc1[N+](=O)[O-] + O | nitration of the aromatic ring with nitric acid | -1.277 |
| CCPCc1cccs1 + ClCl ⇌ CCPCc1sccc1Cl + Cl | chlorination of the aromatic ring | -1.264 |
| CCPCc1cccs1 + O[N+](=O)[O-] ⇌ CCPCc1cc([N+](=O)[O-])cs1 + O | nitration of the aromatic ring with nitric acid | -1.293 |
| CCPCc1cccs1 + ClCl ⇌ CCPC(Cl)c1cccs1 + Cl | chlorination of a saturated carbon | -1.164 |